## Calculated conformers (gas phase, atoms numbered as in the SMILES, hydrogens last, ±0.4 kJ/mol)

### OCCc1nccc(Br)n1

conformer: shape | energy above the lowest (kJ/mol)
1: H11-O1-C2-C3 -62°; O1-C2-C3-C4 68°; C2-C3-C4-N5 -20°; hydrogen bond O1-H···N5 2.11 Å | 0.0
2: H11-O1-C2-C3 -64°; O1-C2-C3-C4 69°; C2-C3-C4-N5 162°; hydrogen bond O1-H···N10 2.13 Å | 0.6
3: H11-O1-C2-C3 172°; O1-C2-C3-C4 -63°; C2-C3-C4-N5 129° | 10.0
4: H11-O1-C2-C3 -68°; O1-C2-C3-C4 -180°; C2-C3-C4-N5 92° | 11.6
5: H11-O1-C2-C3 67°; O1-C2-C3-C4 -180°; C2-C3-C4-N5 86° | 12.0

### OCCc1nccc(C2CC2)n1

1: H13-O1-C2-C3 60°; O1-C2-C3-C4 -68°; C2-C3-C4-N5 23°; C7-C8-C9-C10 -146°; hydrogen bond O1-H···N5 2.07 Å | 0.0
2: H13-O1-C2-C3 55°; O1-C2-C3-C4 -69°; C2-C3-C4-N5 -149°; C7-C8-C9-C10 147°; hydrogen bond O1-H···N12 2.03 Å | 0.8
3: H13-O1-C2-C3 60°; O1-C2-C3-C4 -69°; C2-C3-C4-N5 24°; C7-C8-C9-C10 -34°; hydrogen bond O1-H···N5 2.07 Å | 7.5

### OCCc1nccc(CO)n1

1: H12-O1-C2-C3 63°; O1-C2-C3-C4 -67°; C2-C3-C4-N5 16°; C7-C8-C9-O10 -173°; C8-C9-O10-H21 -8°; hydrogen bond O1-H···N5 2.10 Å; hydrogen bond O10-H···N11 2.00 Å | 0.0
2: H12-O1-C2-C3 60°; O1-C2-C3-C4 -69°; C2-C3-C4-N5 24°; C7-C8-C9-O10 -174°; C8-C9-O10-H21 -8°; hydrogen bond O1-H···N5 2.08 Å; hydrogen bond O10-H···N11 2.00 Å | 0.0
3: H12-O1-C2-C3 59°; O1-C2-C3-C4 -69°; C2-C3-C4-N5 25°; C7-C8-C9-O10 0°; C8-C9-O10-H21 -180°; hydrogen bond O1-H···N5 2.07 Å | 5.5
4: H12-O1-C2-C3 43°; O1-C2-C3-C4 -70°; C2-C3-C4-N5 -107°; C7-C8-C9-O10 -174°; C8-C9-O10-H21 0°; hydrogen bond O1-H···N11 2.18 Å; hydrogen bond O10-H···N11 2.03 Å | 7.9
5: H12-O1-C2-C3 67°; O1-C2-C3-C4 180°; C2-C3-C4-N5 85°; C7-C8-C9-O10 -179°; C8-C9-O10-H21 -2°; hydrogen bond O10-H···N11 2.00 Å | 12.4

### OCCc1nccc(Cc2ccccc2)n1

1: H17-O1-C2-C3 -63°; O1-C2-C3-C4 65°; C2-C3-C4-N5 173°; C7-C8-C9-C10 115°; C8-C9-C10-C11 88°; hydrogen bond O1-H···N16 2.12 Å | 0.0
2: H17-O1-C2-C3 50°; O1-C2-C3-C4 -70°; C2-C3-C4-N5 -142°; C7-C8-C9-C10 90°; C8-C9-C10-C11 -108°; hydrogen bond O1-H···N16 2.01 Å | 0.5
3: H17-O1-C2-C3 56°; O1-C2-C3-C4 -68°; C2-C3-C4-N5 -155°; C7-C8-C9-C10 91°; C8-C9-C10-C11 69°; hydrogen bond O1-H···N16 2.04 Å | 0.6
4: H17-O1-C2-C3 -50°; O1-C2-C3-C4 71°; C2-C3-C4-N5 131°; C7-C8-C9-C10 -117°; C8-C9-C10-C11 87°; hydrogen bond O1-H···N16 2.04 Å | 1.4
5: H17-O1-C2-C3 -54°; O1-C2-C3-C4 70°; C2-C3-C4-N5 145°; C7-C8-C9-C10 70°; C8-C9-C10-C11 67°; hydrogen bond O1-H···N16 2.04 Å | 2.0

### OCCc1ncccn1

1: H10-O1-C2-C3 60°; O1-C2-C3-C4 -69°; C2-C3-C4-N5 24°; hydrogen bond O1-H···N5 2.08 Å | 0.0
2: H10-O1-C2-C3 66°; O1-C2-C3-C4 -180°; C2-C3-C4-N5 86° | 12.4
3: H10-O1-C2-C3 172°; O1-C2-C3-C4 -64°; C2-C3-C4-N5 127° | 12.5
4: H10-O1-C2-C3 -178°; O1-C2-C3-C4 -179°; C2-C3-C4-N5 88° | 13.0

### OCc1nccc(B(O)O)n1

1: H12-O1-C2-C3 0°; O1-C2-C3-N4 0°; C6-C7-B8-O9 180°; C7-B8-O9-H17 0°; C7-B8-O10-H18 -180°; hydrogen bond O1-H···N4 2.02 Å; hydrogen bond O9-H···N11 2.26 Å | 0.0
2: H12-O1-C2-C3 2°; O1-C2-C3-N4 179°; C6-C7-B8-O9 0°; C7-B8-O9-H17 -180°; C7-B8-O10-H18 0°; hydrogen bond O1-H···N11 2.04 Å | 3.9
3: H12-O1-C2-C3 62°; O1-C2-C3-N4 -137°; C6-C7-B8-O9 180°; C7-B8-O9-H17 0°; C7-B8-O10-H18 -180°; hydrogen bond O9-H···N11 2.24 Å | 17.2
4: H12-O1-C2-C3 -177°; O1-C2-C3-N4 95°; C6-C7-B8-O9 -179°; C7-B8-O9-H17 0°; C7-B8-O10-H18 -179°; hydrogen bond O9-H···N11 2.24 Å | 20.6
5: H12-O1-C2-C3 -179°; O1-C2-C3-N4 101°; C6-C7-B8-O9 1°; C7-B8-O9-H17 0°; C7-B8-O10-H18 1°; hydrogen bond O10-H···N11 2.20 Å | 35.8